# Reaction thermochemistry (calculated, gas phase, 298.15 K, ±0.6 kcal/mol)

reaction: type; ΔH (kcal/mol); Gibbs energy of reaction (kcal/mol)
- C=CC=CC[SiH3] + O -> OCCC=CC[SiH3]: reverse of the loss of water; -5.4; 5.6
- OCCC(Br)CC[SiH3] -> OCCC=CC[SiH3] + Br: reverse of the addition of hydrogen bromide to the C=C bond; 15.0; 3.8
- OCCC(Cl)CC[SiH3] -> OCCC=CC[SiH3] + Cl: reverse of the addition of hydrogen chloride to the C=C bond; 14.4; 3.7
- OCCC(Br)C(Br)C[SiH3] -> OCCC=CC[SiH3] + BrBr: reverse of the addition of bromine to the C=C bond; 27.5; 15.6
- OCCCC(Cl)Cc1ccccc1 -> OCCC=CCc1ccccc1 + Cl: reverse of the addition of hydrogen chloride to the C=C bond; 14.7; 4.1
- OCCC(Cl)CCc1ccccc1 -> OCCC=CCc1ccccc1 + Cl: reverse of the addition of hydrogen chloride to the C=C bond; 14.6; 3.6
- CCC=CCc1ccccc1 + CO -> OCCC=CCc1ccccc1 + C: reverse of the exchange of groups with methane; -6.9; -4.5
- O=[N+]([O-])c1ccc(CC=CCCO)cc1 + O -> OCCC=CCc1ccccc1 + O[N+](=O)[O-]: reverse of the nitration of the aromatic ring with nitric acid; 30.5; 28.6
- OCCCC(O)F -> OCCC=CF + O: reverse of the addition of water to the C=C bond; 21.1; 8.9
- OCCCC(F)Cl -> OCCC=CF + Cl: reverse of the addition of hydrogen chloride to the C=C bond; 16.2; 5.8
- OCCCC(F)Br -> OCCC=CF + Br: reverse of the addition of hydrogen bromide to the C=C bond; 17.1; 6.0
- OCCC(O)CF -> OCCC=CF + O: reverse of the addition of water to the C=C bond; 12.3; 0.7
- OCCC(Br)C(Br)c1ccccc1 -> OCCC=Cc1ccccc1 + BrBr: reverse of the addition of bromine to the C=C bond; 25.4; 13.5
- C=CC=Cc1ccccc1 + O -> OCCC=Cc1ccccc1: reverse of the loss of water; -4.9; 6.1
- OCCCCc1ccccc1 -> OCCC=Cc1ccccc1 + [H][H]: reverse of the hydrogenation of the C=C bond; 25.0; 16.4
- OCCC=Cc1ccc(Cl)cc1 + Cl -> OCCC=Cc1ccccc1 + ClCl: reverse of the chlorination of the aromatic ring; 29.4; 28.8
- SCC(Br)CC1CC1 -> SC=CCC1CC1 + Br: reverse of the addition of hydrogen bromide to the C=C bond; 17.6; 5.9
- OC(S)CCC1CC1 -> SC=CCC1CC1 + O: reverse of the addition of water to the C=C bond; 10.8; -0.7
- C=CS + CCC1CC1 -> SC=CCC1CC1 + C: reverse of the exchange of groups with methane; -5.0; -3.5
- SC=CCC1CC1Cl + Cl -> SC=CCC1CC1 + ClCl: reverse of the chlorination of a saturated carbon; 28.4; 28.1
- O=[N+]([O-])c1ccccc1CCC=CS + O -> SC=CCCc1ccccc1 + O[N+](=O)[O-]: reverse of the nitration of the aromatic ring with nitric acid; 28.5; 26.9
- SC1CC=CCC1CCc1ccccc1 -> SC=CCCc1ccccc1 + C=CC=C: reverse of the Diels-Alder reaction with 1,3-butadiene; 39.3; 23.9
- SCC(Br)CCc1ccccc1 -> SC=CCCc1ccccc1 + Br: reverse of the addition of hydrogen bromide to the C=C bond; 16.5; 6.0
- SC=CCC(Cl)c1ccccc1 + Cl -> SC=CCCc1ccccc1 + ClCl: reverse of the chlorination of a saturated carbon; 29.5; 29.4
- SCCCCCl -> SCC=CCCl + [H][H]: reverse of the hydrogenation of the C=C bond; 29.1; 19.8
- SC(Cl)C=CCCl + Cl -> SCC=CCCl + ClCl: reverse of the chlorination of a saturated carbon; 26.4; 26.0
- SCC(Br)C(Br)CCl -> SCC=CCCl + BrBr: reverse of the addition of bromine to the C=C bond; 29.2; 17.0
- OC(CS)CCCl -> SCC=CCCl + O: reverse of the addition of water to the C=C bond; 13.3; 1.5
- SCC(Cl)Cc1ccncc1 -> SCC=Cc1ccncc1 + Cl: reverse of the addition of hydrogen chloride to the C=C bond; 13.8; 2.4
- SCCC(Cl)c1ccncc1 -> SCC=Cc1ccncc1 + Cl: reverse of the addition of hydrogen chloride to the C=C bond; 12.0; 0.8
- SCC(Br)C(Br)c1ccncc1 -> SCC=Cc1ccncc1 + BrBr: reverse of the addition of bromine to the C=C bond; 25.7; 13.4
- SCC(Br)Cc1ccncc1 -> SCC=Cc1ccncc1 + Br: reverse of the addition of hydrogen bromide to the C=C bond; 15.7; 4.3